Computed conformers (gas phase, atoms numbered as in the SMILES, hydrogens last, ±0.4 kJ/mol):

C#CC[C@@H](O)[C@@H](O)C(=O)O

conformer: shape, ΔE (kJ/mol)
1: C2-C3-C4-O5 172°; C3-C4-O5-H15 164°; C3-C4-C6-O7 62°; C4-C6-O7-H17 -31°; C4-C6-C8-O9 54°; hydrogen bond O5-H···O9 1.90 Å; hydrogen bond O10-H···O7 1.85 Å, 0.00
2: C2-C3-C4-O5 -56°; C3-C4-O5-H15 -59°; C3-C4-C6-O7 54°; C4-C6-O7-H17 133°; C4-C6-C8-O9 -131°; hydrogen bond O7-H···O9 1.99 Å; hydrogen bond O10-H···O5 1.81 Å, 3.95
3: C2-C3-C4-O5 177°; C3-C4-O5-H15 66°; C3-C4-C6-O7 -178°; C4-C6-O7-H17 37°; C4-C6-C8-O9 -33°; hydrogen bond O5-H···O9 2.05 Å; hydrogen bond O7-H···O5 2.20 Å, 4.87
4: C2-C3-C4-O5 62°; C3-C4-O5-H15 71°; C3-C4-C6-O7 -67°; C4-C6-O7-H17 119°; C4-C6-C8-O9 -118°; hydrogen bond O7-H···O9 2.07 Å, 5.24
5: C2-C3-C4-O5 73°; C3-C4-O5-H15 -175°; C3-C4-C6-O7 173°; C4-C6-O7-H17 127°; C4-C6-C8-O9 -116°; hydrogen bond O7-H···O9 2.02 Å, 6.08

C#CC[C@@H](O)[C@H](O)C(=O)O

1: C2-C3-C4-O5 57°; C3-C4-O5-H15 -48°; C3-C4-C6-O7 65°; C4-C6-O7-H17 -134°; C4-C6-C8-O9 130°; hydrogen bond O7-H···O9 2.02 Å; hydrogen bond O10-H···O5 1.82 Å, 0.00
2: C2-C3-C4-O5 173°; C3-C4-O5-H15 73°; C3-C4-C6-O7 -65°; C4-C6-O7-H17 -128°; C4-C6-C8-O9 122°; hydrogen bond O7-H···O9 2.04 Å, 0.40
3: C2-C3-C4-O5 -52°; C3-C4-O5-H15 41°; C3-C4-C6-O7 -165°; C4-C6-O7-H17 29°; C4-C6-C8-O9 -65°; hydrogen bond O7-H···O5 2.02 Å; hydrogen bond O10-H···O7 1.88 Å, 4.71
4: C2-C3-C4-O5 58°; C3-C4-O5-H15 -54°; C3-C4-C6-O7 -169°; C4-C6-O7-H17 36°; C4-C6-C8-O9 -66°; hydrogen bond O7-H···O5 2.04 Å; hydrogen bond O10-H···O7 1.88 Å, 6.40
5: C2-C3-C4-O5 178°; C3-C4-O5-H15 -156°; C3-C4-C6-O7 -64°; C4-C6-O7-H17 -36°; C4-C6-C8-O9 -39°; hydrogen bond O7-H···O5 2.20 Å; hydrogen bond O10-H···O7 1.97 Å, 8.58